# Enthalpies of isomers (calculated, isolated molecules, 298.15 K)

## C11H7N5 (±1.1 kJ/mol)

isomer: enthalpy above the lowest of these (kJ/mol)
C(#Cc1nccnn1)/C=C/c1ncccn1: 0.0
C(#Cc1nccnn1)/C=C\c1ncccn1: 10.9

## C3H10N2O2S2 (±1.7 kJ/mol)

NCCNS(=O)(=O)CS: 0.0
CSCS(=O)(=O)NCN: 0.3
NCCS(=O)(=O)NCS: 4.6
CSCNS(=O)(=O)CN: 5.3

## C11H15NO2S2 (±1.1 kJ/mol)

NS(=O)(=O)[C@@H]1CC[C@H]1SCc1ccccc1: 0.0
NS(=O)(=O)[C@@H]1CC[C@@H]1SCc1ccccc1: 7.8

## C13H13N7O2S (±1.4 kJ/mol)

CSc1cnc(C)c2c1[C@@](C#N)(NC(=O)c1nnon1)C[C@H]2N: 0.0
CSc1cnc(C)c2c1[C@@](C#N)(NC(=O)c1nnon1)C[C@@H]2N: 5.6

## C10H14ClN3O2S (±1.1 kJ/mol)

C=C(Cl)C[C@@H]1C[C@]23N[C@@H]2NCS[C@]3(/C=N/O)O1: 0.0
C=C(Cl)C[C@@H]1C[C@@]23N[C@H]2NCS[C@@]3(/C=N\O)O1: 3.9

## C12H24O2S (±1 kJ/mol)

C[C@@H]1C[C@@H](S(C)(=O)=O)CC[C@@H]1C(C)(C)C: 0.0
C[C@@H]1C[C@H](S(C)(=O)=O)CC[C@H]1C(C)(C)C: 4.0
C[C@@H]1C[C@@H](S(C)(=O)=O)CC[C@H]1C(C)(C)C: 7.3
C[C@@H]1C[C@H](S(C)(=O)=O)CC[C@@H]1C(C)(C)C: 19.4

## C10H16BrNO3 (±1 kJ/mol)

CCO[C@@]1(CC(=O)O)C[C@@H]2C[C@@H]2N[C@@H]1Br: 0.0
CCO[C@@]1(CC(=O)O)C[C@@H]2C[C@H]2N[C@H]1Br: 155.5
CCO[C@@]1(CC(=O)O)C[C@@H]2C[C@H]2N[C@@H]1Br: 167.1

## C9H15ClO2 (±2 kJ/mol)

CC(=O)O[C@H]1CC[C@H](CCl)CC1: 0.0
C=CCC[C@@H](C)OC(=O)CCCl: 89.6